## Proton affinities (calculated, isolated molecules, 298.15 K, machine-learned potential, ±2 kJ/mol)

### CN(C)c1ccc2ccc(Cl)nc2c1

{"ion_formed": "CN(C)c1ccc2ccc(Cl)[nH+]c2c1", "atom": "N", "proton_affinity_kj_per_mol": 974.5}
{"ion_formed": "C[NH+](C)c1ccc2ccc(Cl)nc2c1", "atom": "N", "proton_affinity_kj_per_mol": 929.3}

### CN(C)c1ccc2ccc(O)nc2c1

{"ion_formed": "CN(C)c1ccc2ccc(O)[nH+]c2c1", "atom": "N", "proton_affinity_kj_per_mol": 980.2}
{"ion_formed": "C[NH+](C)c1ccc2ccc(O)nc2c1", "atom": "N", "proton_affinity_kj_per_mol": 942.9}
{"ion_formed": "CN(C)c1ccc2ccc([OH2+])nc2c1", "atom": "O", "proton_affinity_kj_per_mol": 782.7}

### CN(C)c1ccc2ccc(S)cc2n1

{"ion_formed": "CN(C)c1ccc2ccc(S)cc2[nH+]1", "atom": "N", "proton_affinity_kj_per_mol": 994.7}
{"ion_formed": "C[NH+](C)c1ccc2ccc(S)cc2n1", "atom": "N", "proton_affinity_kj_per_mol": 938.9}
{"ion_formed": "CN(C)c1ccc2ccc([SH2+])cc2n1", "atom": "S", "proton_affinity_kj_per_mol": 822.2}

### CN(C)c1ccc2ccc(S)nc2c1

{"ion_formed": "CN(C)c1ccc2ccc(S)[nH+]c2c1", "atom": "N", "proton_affinity_kj_per_mol": 987.1}
{"ion_formed": "C[NH+](C)c1ccc2ccc(S)nc2c1", "atom": "N", "proton_affinity_kj_per_mol": 940.0}
{"ion_formed": "CN(C)c1ccc2ccc([SH2+])nc2c1", "atom": "S", "proton_affinity_kj_per_mol": 823.4}

### CN(C)c1ccc2ccc([N+](=O)[O-])cc2n1

{"ion_formed": "CN(C)c1ccc2ccc([N+](=O)[O-])cc2[nH+]1", "atom": "N", "proton_affinity_kj_per_mol": 959.1}
{"ion_formed": "C[NH+](C)c1ccc2ccc([N+](=O)[O-])cc2n1", "atom": "N", "proton_affinity_kj_per_mol": 906.5}

### CN(C)c1ccc2ccc([N+](=O)[O-])nc2c1

{"ion_formed": "CN(C)c1ccc2ccc([N+](=O)[O-])[nH+]c2c1", "atom": "N", "proton_affinity_kj_per_mol": 955.6}
{"ion_formed": "C[NH+](C)c1ccc2ccc([N+](=O)[O-])nc2c1", "atom": "N", "proton_affinity_kj_per_mol": 907.8}